Reaction energies, computed (gas phase, 298.15 K, machine-learned potential, ±0.8 kcal/mol)

reaction: type, ΔH (kcal/mol), Gibbs energy of reaction (kcal/mol)
- Nc1ccc(-n2ccc(=O)cc2)cc1 + nitric acid (O[N+](=O)[O-]) ⇌ Nc1ccc(-n2ccc(=O)cc2)cc1[N+](=O)[O-] + water (O): nitration of the aromatic ring with nitric acid, -30.3, -28.6
- C=CC(N)C(=O)OCS + chlorine (ClCl) ⇌ C=CC(N)(Cl)C(=O)OCS + hydrogen chloride (Cl): chlorination of a saturated carbon, -31.0, -29.9
- NS(=O)(=O)Cc1cccc([N+](=O)[O-])n1 + chlorine (ClCl) ⇌ NS(=O)(=O)C(Cl)c1cccc([N+](=O)[O-])n1 + hydrogen chloride (Cl): chlorination of a saturated carbon, -24.5, -23.7
- O=C1CC(CO)CN1CO ⇌ C=C1CC(=O)N(CO)C1 + water (O): loss of water, 8.8, -2.5
- COC(=O)c1ccccc1SC + hydrogen peroxide (OO) ⇌ COC(=O)c1ccccc1S(C)=O + water (O): oxidation of the sulfur atom with hydrogen peroxide, -53.4, -51.9
- CC(=O)C(N)C(=O)OCC(C)(C)C + chlorine (ClCl) ⇌ CC(C)(C)COC(=O)C(N)C(=O)CCl + hydrogen chloride (Cl): chlorination of a saturated carbon, -24.4, -23.6